# Calculated proton affinities (gas phase, 298.15 K, ±0.5 kcal/mol)

## CC(CF)C(=O)O

ion formed: atom; proton affinity (kcal/mol)
- CC(CF)C(O)=[OH+]: O; 194.4
- CC(CF)C(=O)[OH2+]: O; 177.1

## Nc1ccc(CCN=O)cc1

- [NH3+]c1ccc(CCN=O)cc1: N; 210.3

## CC(=O)OCCC(N)CO

- CC(=O)OCCC([NH3+])CO: N; 234.0

## CC(=O)CC1C2C(C)C12

- CC(=[OH+])CC1C2C(C)C12: O; 209.8

## CS(=O)(=O)c1cc(F)cc(C(N)=O)c1

- CS(=O)(=O)c1cc(F)cc(C(N)=[OH+])c1: O; 203.3
- CS(=O)(=[OH+])c1cc(F)cc(C(N)=O)c1: O; 193.4